## Bond strengths, calculated (gas phase, 298.15 K, from a machine-learned potential, ±0.5 kcal/mol)

### O=Cc1cccc(S(=O)(=O)NC[N+](=O)[O-])c1

bond: radicals formed, bond dissociation enthalpy (kcal/mol)
C-H: O=Cc1[c]c(S(=O)(=O)NC[N+](=O)[O-])ccc1 + [H], 115.1
C-H: O=Cc1cc[c]c(S(=O)(=O)NC[N+](=O)[O-])c1 + [H], 114.8
C-H: O=Cc1[c]ccc(S(=O)(=O)NC[N+](=O)[O-])c1 + [H], 114.2
C-H: O=Cc1c[c]cc(S(=O)(=O)NC[N+](=O)[O-])c1 + [H], 113.6
N-H: O=Cc1cccc(S(=O)(=O)[N]C[N+](=O)[O-])c1 + [H], 107.4
C-C: [CH]=O + O=[N+]([O-])CNS(=O)(=O)c1c[c]ccc1, 98.6
C-N: [NH]S(=O)(=O)c1cccc(C=O)c1 + [CH2][N+](=O)[O-], 93.2
C-H: O=[C]c1cccc(S(=O)(=O)NC[N+](=O)[O-])c1 + [H], 91.7
C-H: O=Cc1cccc(S(=O)(=O)N[CH][N+](=O)[O-])c1 + [H], 91.0
C-S: O=Cc1c[c]ccc1 + O=[N+]([O-])CN[S](=O)=O, 86.0
N-S: O=Cc1cccc([S](=O)=O)c1 + [NH]C[N+](=O)[O-], 73.8
C-N: [CH2]NS(=O)(=O)c1cccc(C=O)c1 + O=[N+][O-], 57.0

### CC(=O)OCCC=O

C-O: C[C]=O + [O]CCC=O, 99.9
C-H: [CH2]C(=O)OCCC=O + [H], 98.2
C-H: CC(=O)O[CH]CC=O + [H], 98.2
C-C: [CH3] + O=[C]OCCC=O, 94.4
C-H: CC(=O)OC[CH]C=O + [H], 92.2
C-H: CC(=O)OCC[C]=O + [H], 89.4
C-O: CC([O])=O + [CH2]CC=O, 88.0
C-C: [CH2]COC(C)=O + [CH]=O, 83.8
C-C: [CH2]OC(C)=O + [CH2]C=O, 81.9

### Fc1ccc(C=C(c2ccncc2)C2CC2)cc1

C-F: [F] + [c]1ccc(C=C(c2ccncc2)C2CC2)cc1, 126.6
C-C: Fc1cc[c]cc1 + [CH]=C(c1ccncc1)C1CC1, 116.3
C-H: Fc1[c]cc(C=C(c2ccncc2)C2CC2)cc1 + [H], 115.1
C-H: Fc1ccc(C=C(c2[c]cncc2)C2CC2)cc1 + [H], 111.8
C-H: Fc1c[c]c(C=C(c2ccncc2)C2CC2)cc1 + [H], 110.9
C-C: Fc1ccc(C=[C]C2CC2)cc1 + [c]1ccncc1, 109.8
C-H: Fc1ccc(C=C(c2ccncc2)C2[CH]C2)cc1 + [H], 108.9
C-H: Fc1ccc(C=C(c2c[c]ncc2)C2CC2)cc1 + [H], 107.1
C-H: Fc1ccc([C]=C(c2ccncc2)C2CC2)cc1 + [H], 101.7
C-C: Fc1ccc(C=[C]c2ccncc2)cc1 + [CH]1CC1, 101.6
C-H: Fc1ccc(C=C([C]2CC2)c2ccncc2)cc1 + [H], 91.9

### CSCC(=O)CCl

C-H: [CH2]SCC(=O)CCl + [H], 94.5
C-H: CSCC(=O)[CH]Cl + [H], 89.6
C-H: CS[CH]C(=O)CCl + [H], 85.4
C-C: CSC[C]=O + [CH2]Cl, 80.6
C-C: [CH2]SC + O=[C]CCl, 76.7
C-Cl: [CH2]C(=O)CSC + [Cl], 75.8
C-S: [CH3] + O=C(C[S])CCl, 75.1
C-S: C[S] + [CH2]C(=O)CCl, 67.1